# Calculated isomers (isolated molecules, 298.15 K)

## C6H11N3 (±0.008 eV)

isomer                  enthalpy above the lowest of these (eV)
CC(C)C/C=C/N=[N+]=[N-]  0.018
CC(C)C/C=C\N=[N+]=[N-]  0.000

## C11H17F3N2O2S2 (±0.013 eV)

isomer                                              enthalpy above the lowest of these (eV)
NC(=O)[C@@H]1C[C@H](S[C@@H](OC(F)(F)F)C2CCCC2)SN1   0.097
NC(=O)[C@@H]1C[C@H](S[C@H](OC(F)(F)F)C2CCCC2)SN1    0.086
NC(=O)[C@@H]1C[C@@H](S[C@H](OC(F)(F)F)C2CCCC2)SN1   0.016
NC(=O)[C@@H]1C[C@@H](S[C@@H](OC(F)(F)F)C2CCCC2)SN1  0.000

## C10H10S (±0.02 eV)

isomer               enthalpy above the lowest of these (eV)
C=CCc1ccc(C#CC)s1    0.265
CC#C/C(C)=C\c1cccs1  0.000

## C12H11N5O2 (±0.013 eV)

isomer                           enthalpy above the lowest of these (eV)
O=C(Nc1ccccc1)N(/C=N\O)c1cncnc1  0.075
O=C(Nc1ccccc1)N(/C=N/O)c1cncnc1  0.000

## C11H11NO3 (±0.03 eV)

isomer                                  enthalpy above the lowest of these (eV)
Cc1ccc(/C=C/C(=O)C[N+](=O)[O-])cc1      2.962
O=C1OC[C@@H]([C@H]2CO2)[C@@H]1c1ccncc1  1.052
CC(=O)O[C@@H](C#N)COc1ccccc1            0.432
Nc1ccc(/C=C/[C@@H](C=O)C(=O)O)cc1       0.000

## C7H13ClO (±0.008 eV)

isomer                  enthalpy above the lowest of these (eV)
C[C@@H]1OCCCC[C@@H]1Cl  0.068
C[C@@H]1OCCCC[C@H]1Cl   0.000